## Computed reaction thermochemistry (gas phase, 298.15 K, ±0.6 kcal/mol)

reaction: type | heat of reaction (kcal/mol) | Gibbs energy of reaction (kcal/mol) | log10 K
C=Cc1cocc1O + hydrogen chloride (Cl) → Oc1cocc1CCCl: addition of hydrogen chloride to the C=C bond | -13.8 | -2.9 | 2.1
C=Cc1cocc1O + water (O) → CC(O)c1cocc1O: addition of water to the C=C bond | -11.9 | -0.4 | 0.3